# Calculated heats of reaction (gas phase, 298.15 K, machine-learned potential, ±3 kJ/mol)

reaction: type | reaction enthalpy (kJ/mol) | ΔG (kJ/mol)
- Cc1[nH]c(Br)cc1[N+](=O)[O-] + O → Cc1ccc(Br)[nH]1 + O[N+](=O)[O-]: reverse of the nitration of the aromatic ring with nitric acid | 129.5 | 123.1
- Cc1[nH]c(Cl)cc1[N+](=O)[O-] + O → Cc1ccc(Cl)[nH]1 + O[N+](=O)[O-]: reverse of the nitration of the aromatic ring with nitric acid | 129.5 | 123.2
- O=[N+]([O-])c1cc(F)[nH]c1Cl + O → Fc1ccc(Cl)[nH]1 + O[N+](=O)[O-]: reverse of the nitration of the aromatic ring with nitric acid | 110.4 | 104.5